Conformers of O=S(=O)([C@H]1CCCNC1)[C@H]1CCc2cnncc21 (computed, gas phase, atoms numbered as in the SMILES, hydrogens last, ±0.1 kcal/mol)

| conformer | shape | relative energy (kcal/mol) |
| --- | --- | --- |
| 1 | O1-S2-C4-C5 178°; O1-S2-C10-C11 -53°; S2 on C4 equatorial | 0.00 |
| 2 | O1-S2-C4-C5 -67°; O1-S2-C10-C11 -170°; S2 on C4 equatorial | 0.29 |
| 3 | O1-S2-C4-C5 -55°; O1-S2-C10-C11 176°; S2 on C4 equatorial | 0.84 |
| 4 | O1-S2-C4-C5 -86°; O1-S2-C10-C11 -45°; S2 on C4 equatorial | 1.31 |
| 5 | O1-S2-C4-C5 -65°; O1-S2-C10-C11 -169°; S2 on C4 equatorial | 1.64 |